Reaction enthalpies from bond strengths, calculated (isolated molecules, 298.15 K, bond dissociation enthalpies in kJ/mol, ±3 kJ/mol)

N#Cc1cccc(NC(=O)CCO)c1 + chlorine, ClCl -> N#Cc1cccc(NC(=O)CC(O)Cl)c1 + hydrogen chloride, Cl
Broken: C-H in N#Cc1cccc(NC(=O)CCO)c1 396, Cl-Cl in chlorine, ClCl 242
Formed: C-Cl in N#Cc1cccc(NC(=O)CC(O)Cl)c1 349, H-Cl in hydrogen chloride, Cl 431
ΔH = 638 - 780 = -142 kJ/mol

N#Cc1cccc(NC(=O)CCl)c1 + hydrogen bromide, Br -> N#Cc1cccc(NC(=O)CBr)c1 + hydrogen chloride, Cl
Broken: C-Cl in N#Cc1cccc(NC(=O)CCl)c1 332, Br-H in hydrogen bromide, Br 365
Formed: C-Br in N#Cc1cccc(NC(=O)CBr)c1 274, Cl-H in hydrogen chloride, Cl 431
ΔH = 697 - 705 = -8 kJ/mol